# Bond lengths and angles (computed, isolated molecules, atoms numbered as in the SMILES, hydrogens last)

## CC(C)(CN)Cc1ccccc1

bond	length (Å)
C1-C2	1.526
C2-C3	1.528
C2-C4	1.531
C4-N5	1.463
C2-C6	1.543
C6-C7	1.504
C7:C8	1.395
C8:C9	1.391
C9:C10	1.390
C10:C11	1.391
C11:C12	1.391
C12:C7	1.397

angle	value (degrees)
C1-C2-C3	109.1
C1-C2-C4	107.9
C1-C2-C6	110.9
C3-C2-C4	109.9
C3-C2-C6	107.7
C4-C2-C6	111.4
C2-C4-N5	112.4
C2-C6-C7	115.5
C6-C7-C8	121.1
C6-C7-C12	120.6
C8-C7-C12	118.3
C7-C8-C9	121.0
C8-C9-C10	120.1
C9-C10-C11	119.5

## C(=N/c1cnoc1)/c1ccncc1

bond	length (Å)
C1=N2	1.277
N2-C3	1.398
C3:C4	1.429
C4:N5	1.305
N5:O6	1.393
O6:C7	1.340
C1-C8	1.482
C8:C9	1.393
C9:C10	1.389
C10:N11	1.334
N11:C12	1.336
C12:C13	1.389
C7:C3	1.359
C13:C8	1.394

angle	value (degrees)
N2-C1-C8	130.0
C1-N2-C3	122.1
N2-C3-C4	131.7
N2-C3-C7	125.2
C4-C3-C7	102.9
C3-C4-N5	111.9
C4-N5-O6	105.8
N5-O6-C7	108.8
O6-C7-C3	110.6
C1-C8-C9	118.9
C1-C8-C13	123.3
C9-C8-C13	117.6
C8-C9-C10	119.1
C9-C10-N11	123.6

## C(=N\c1cnoc1)/c1ccncc1

bond	length (Å)
C1=N2	1.277
N2-C3	1.394
C3:C4	1.423
C4:N5	1.305
N5:O6	1.394
O6:C7	1.341
C1-C8	1.466
C8:C9	1.395
C9:C10	1.386
C10:N11	1.339
N11:C12	1.333
C12:C13	1.391
C7:C3	1.361
C13:C8	1.391

angle	value (degrees)
N2-C1-C8	121.6
C1-N2-C3	117.9
N2-C3-C4	125.7
N2-C3-C7	131.1
C4-C3-C7	103.1
C3-C4-N5	112.1
C4-N5-O6	105.7
N5-O6-C7	108.9
O6-C7-C3	110.2
C1-C8-C9	122.0
C1-C8-C13	119.9
C9-C8-C13	118.1
C8-C9-C10	118.5
C9-C10-N11	124.0

## COC(=O)[C@H]1CCS[C@H]2CSCC[C@H]21

bond	length (Å)
C1-O2	1.432
O2-C3	1.345
C3=O4	1.204
C3-C5	1.511
C5-C6	1.525
C6-C7	1.520
C7-S8	1.807
S8-C9	1.814
C9-C10	1.524
C10-S11	1.804
S11-C12	1.807
C12-C13	1.522
C13-C14	1.528
C14-C5	1.542
C14-C9	1.533

angle	value (degrees)
C1-O2-C3	114.4
O2-C3-O4	123.1
O2-C3-C5	111.3
O4-C3-C5	125.6
C3-C5-C6	110.4
C3-C5-C14	110.2
C6-C5-C14	114.3
C5-C6-C7	111.8
C6-C7-S8	112.2
C7-S8-C9	96.5
S8-C9-C10	109.9
S8-C9-C14	112.8
C10-C9-C14	111.9
C9-C10-S11	113.8